**Vibrations, computed (gas phase, harmonic)**

C[C@H]1[C@H](F)[C@](C#N)(OCCN(C)C)CN1B(O)O, C10H19BFN3O3:

Frequencies (harmonic, cm-1): 27, 31, 43, 59, 80, 88, 109, 122, 133, 156, 181, 218, 225, 231, 256, 264, 278, 287, 330, 335, 359, 385, 387, 412, 427, 445, 481, 500, 510, 540, 558, 570, 620, 666, 715, 784, 815, 824, 898, 927, 950, 975, 985, 1009, 1027, 1059, 1072, 1077, 1093, 1101, 1114, 1124, 1132, 1135, 1163, 1187, 1196, 1206, 1233, 1236, 1255, 1301, 1318, 1325, 1329, 1332, 1350, 1391, 1405, 1413, 1417, 1429, 1442, 1450, 1470, 1488, 1493, 1495, 1503, 1505, 1508, 1515, 1517, 1526, 1531, 2279, 2901, 2924, 2932, 3011, 3018, 3045, 3047, 3062, 3077, 3083, 3089, 3104, 3121, 3126, 3134, 3137, 3139, 3888, 3910
Zero-point energy: 8.374 eV
Entropy at 298.15 K (vibrations below 60 cm^-1 counted as 60): 599.7 J/(mol K)
Rotational constants (GHz): 0.769, 0.212, 0.204

C[C@H]1[C@H](F)[C@@](C#N)(OCCN(C)C)CN1B(O)O, C10H19BFN3O3:

Frequencies (harmonic, cm-1): 26, 41, 52, 60, 80, 96, 100, 118, 150, 162, 195, 209, 246, 251, 257, 261, 300, 306, 336, 338, 364, 401, 409, 411, 435, 439, 464, 498, 503, 532, 554, 579, 604, 661, 663, 787, 800, 827, 889, 928, 961, 968, 984, 1018, 1027, 1048, 1070, 1079, 1083, 1086, 1104, 1124, 1128, 1142, 1151, 1170, 1186, 1208, 1223, 1248, 1263, 1308, 1318, 1324, 1324, 1333, 1352, 1386, 1398, 1402, 1408, 1421, 1433, 1446, 1467, 1486, 1493, 1497, 1502, 1506, 1511, 1514, 1518, 1523, 1524, 2288, 2914, 2937, 2942, 3014, 3041, 3042, 3053, 3074, 3077, 3082, 3087, 3109, 3122, 3123, 3130, 3132, 3150, 3886, 3907
Zero-point energy: 8.376 eV
Entropy at 298.15 K (vibrations below 60 cm^-1 counted as 60): 594.8 J/(mol K)
Rotational constants (GHz): 0.455, 0.381, 0.270

C[C@H]1[C@@H](F)[C@@](C#N)(OCCN(C)C)CN1B(O)O, C10H19BFN3O3:

Frequencies (harmonic, cm-1): 20, 26, 41, 52, 72, 90, 109, 119, 126, 145, 156, 205, 228, 236, 248, 254, 267, 278, 302, 313, 382, 393, 403, 407, 441, 464, 484, 488, 490, 497, 545, 593, 655, 663, 715, 770, 817, 829, 887, 913, 950, 965, 1003, 1014, 1039, 1045, 1066, 1069, 1086, 1098, 1120, 1125, 1141, 1160, 1172, 1190, 1196, 1209, 1230, 1231, 1260, 1292, 1312, 1314, 1334, 1352, 1372, 1375, 1384, 1391, 1416, 1425, 1442, 1454, 1475, 1492, 1495, 1500, 1503, 1509, 1511, 1513, 1518, 1527, 1529, 2280, 2943, 2946, 2953, 3002, 3027, 3047, 3048, 3074, 3080, 3089, 3093, 3111, 3121, 3128, 3135, 3149, 3149, 3888, 3909
Zero-point energy: 8.375 eV
Entropy at 298.15 K (vibrations below 60 cm^-1 counted as 60): 604.9 J/(mol K)
Rotational constants (GHz): 0.914, 0.187, 0.175

O=N[C@H](CC1CCC1)C1CC1, C9H15NO:

Frequencies (harmonic, cm-1): 40, 48, 64, 86, 104, 163, 207, 250, 320, 334, 416, 435, 470, 586, 630, 770, 782, 792, 825, 836, 878, 910, 934, 938, 952, 972, 982, 1001, 1038, 1054, 1080, 1094, 1129, 1136, 1157, 1188, 1202, 1210, 1222, 1233, 1258, 1265, 1273, 1275, 1290, 1300, 1319, 1363, 1405, 1426, 1476, 1477, 1483, 1491, 1517, 1518, 1586, 3025, 3034, 3043, 3047, 3055, 3070, 3076, 3113, 3116, 3133, 3144, 3149, 3170, 3232, 3245
Zero-point energy: 6.189 eV
Entropy at 298.15 K (vibrations below 60 cm^-1 counted as 60): 448.6 J/(mol K)
Rotational constants (GHz): 1.948, 0.603, 0.529